## Calculated proton affinities of O=C(Cl)CCF (gas phase, 298.15 K, from a machine-learned potential, ±0.4 kcal/mol)

ion formed: atom; proton affinity (kcal/mol)
[OH+]=C(Cl)CCF: O; 179.8